Electron affinities of radicals (computed, isolated molecules, 298.15 K, from a machine-learned potential, ±2 kJ/mol)

radical                        anion                           electron affinity (kJ/mol)
[CH2]S(=O)(=O)c1ccc(C(=O)O)s1  [CH2-]S(=O)(=O)c1ccc(C(=O)O)s1  268.0
CS(=O)(=O)c1ccc(C([O])=O)s1    CS(=O)(=O)c1ccc(C(=O)[O-])s1    413.5
COC(=O)[C]1CC(C)C(=O)O1        COC(=O)[C-]1CC(C)C(=O)O1        164.9
COC(=O)C1C[C](C)C(=O)O1        COC(=O)C1C[C-](C)C(=O)O1        172.2